**Electron affinities of radicals (calculated, gas phase, 298.15 K, ±2 kJ/mol)**

radical: anion | electron affinity (kJ/mol)
- CC(C)(C)[N]c1ccccc1: CC(C)(C)[N-]c1ccccc1 | 160.8
- CCC(=O)[C](O)S: CCC(=O)[C-](O)S | 180.7
- [CH2]S(=O)c1cccc(C=Cc2ccc(F)cc2)c1: [CH2-]S(=O)c1cccc(C=Cc2ccc(F)cc2)c1 | 205.5
- C[CH]C(=O)C(O)S: C[CH-]C(=O)C(O)S | 221.2
- [O]Cc1cccc(C=CCO)c1: [O-]Cc1cccc(C=CCO)c1 | 223.4
- [O]CC=Cc1cccc(CO)c1: [O-]CC=Cc1cccc(CO)c1 | 237.4
- CCC(=O)C(O)[S]: CCC(=O)C(O)[S-] | 273.6
- NCC[N]C(=O)NCC(F)(F)F: NCC[N-]C(=O)NCC(F)(F)F | 284.5
- NCCNC(=O)[N]CC(F)(F)F: NCCNC(=O)[N-]CC(F)(F)F | 289.9